**Bond dissociation enthalpy by substituent, computed (gas phase, 298.15 K, ±0.5 kcal/mol)**

substituent: molecule, product, bond dissociation enthalpy (kcal/mol)
- methoxy: COc1ccc(Br)[nH]1, COC1=CC=C(Br)[N]1 + [H], 77.0
- 4-chlorophenyl: Clc1ccc(-c2ccc(Br)[nH]2)cc1, Clc1ccc(C2=CC=C(Br)[N]2)cc1 + [H], 83.5
- trifluoromethyl: FC(F)(F)c1ccc(Br)[nH]1, FC(F)(F)C1=CC=C(Br)[N]1 + [H], 92.2
- H: Brc1ccc[nH]1, BrC1=CC=C[N]1 + [H], 90.6
- ethyl: CCc1ccc(Br)[nH]1, CCC1=CC=C(Br)[N]1 + [H], 87.3
- vinyl: C=Cc1ccc(Br)[nH]1, C=CC1=CC=C(Br)[N]1 + [H], 84.7
- methylsulfinyl: CS(=O)c1ccc(Br)[nH]1, CS(=O)C1=CC=C(Br)[N]1 + [H], 89.9
- tert-butyl: CC(C)(C)c1ccc(Br)[nH]1, CC(C)(C)C1=CC=C(Br)[N]1 + [H], 87.1
- cyclopropyl: Brc1ccc(C2CC2)[nH]1, BrC1=CC=C(C2CC2)[N]1 + [H], 83.9
- isopropyl: CC(C)c1ccc(Br)[nH]1, CC(C)C1=CC=C(Br)[N]1 + [H], 87.1
- methylthio: CSc1ccc(Br)[nH]1, CSC1=CC=C(Br)[N]1 + [H], 81.3
- bromo: Brc1ccc(Br)[nH]1, BrC1=CC=C(Br)[N]1 + [H], 86.2

- methoxy: COc1cccc2ccc(-c3ccccc3)cc12, COc1cccc2ccc(-c3ccccc3)[c]c12 + [H], 113.6
- aminomethyl: NCc1cccc2ccc(-c3ccccc3)cc12, NCc1cccc2ccc(-c3ccccc3)[c]c12 + [H], 111.3
- H: c1ccc(-c2ccc3ccccc3c2)cc1, [c]1c(-c2ccccc2)ccc2ccccc12 + [H], 113.0
- hydroxy: Oc1cccc2ccc(-c3ccccc3)cc12, Oc1cccc2ccc(-c3ccccc3)[c]c12 + [H], 111.9
- methyl: Cc1cccc2ccc(-c3ccccc3)cc12, Cc1cccc2ccc(-c3ccccc3)[c]c12 + [H], 112.1
- amino: Nc1cccc2ccc(-c3ccccc3)cc12, Nc1cccc2ccc(-c3ccccc3)[c]c12 + [H], 111.2
- bromo: Brc1cccc2ccc(-c3ccccc3)cc12, Brc1cccc2ccc(-c3ccccc3)[c]c12 + [H], 113.1
- cyano: N#Cc1cccc2ccc(-c3ccccc3)cc12, N#Cc1cccc2ccc(-c3ccccc3)[c]c12 + [H], 114.0
- vinyl: C=Cc1cccc2ccc(-c3ccccc3)cc12, C=Cc1cccc2ccc(-c3ccccc3)[c]c12 + [H], 111.6
- formyl: O=Cc1cccc2ccc(-c3ccccc3)cc12, O=Cc1cccc2ccc(-c3ccccc3)[c]c12 + [H], 112.1
- methylthio: CSc1cccc2ccc(-c3ccccc3)cc12, CSc1cccc2ccc(-c3ccccc3)[c]c12 + [H], 112.5
- ethyl: CCc1cccc2ccc(-c3ccccc3)cc12, CCc1cccc2ccc(-c3ccccc3)[c]c12 + [H], 111.6

- carbamoyl: NC(=O)c1cnccc1C=O, NC(=O)c1cn[c]cc1C=O + [H], 108.2
- acetoxy: CC(=O)Oc1cnccc1C=O, CC(=O)Oc1cn[c]cc1C=O + [H], 108.6
- ethynyl: C#Cc1cnccc1C=O, C#Cc1cn[c]cc1C=O + [H], 108.4
- methylsulfonyl: CS(=O)(=O)c1cnccc1C=O, CS(=O)(=O)c1cn[c]cc1C=O + [H], 108.3
- fluoro: O=Cc1ccncc1F, O=Cc1c[c]ncc1F + [H], 109.1
- acetamido: CC(=O)Nc1cnccc1C=O, CC(=O)Nc1cn[c]cc1C=O + [H], 108.5
- tert-butyl: CC(C)(C)c1cnccc1C=O, CC(C)(C)c1cn[c]cc1C=O + [H], 108.1
- formyl: O=Cc1ccncc1C=O, O=Cc1c[c]ncc1C=O + [H], 108.2
- amino: Nc1cnccc1C=O, Nc1cn[c]cc1C=O + [H], 109.5
- dimethylamino: CN(C)c1cnccc1C=O, CN(C)c1cn[c]cc1C=O + [H], 108.3
- isopropyl: CC(C)c1cnccc1C=O, CC(C)c1cn[c]cc1C=O + [H], 107.9
- cyano: N#Cc1cnccc1C=O, N#Cc1cn[c]cc1C=O + [H], 108.7